## Enthalpies of homolysis of ClC[SiH2]c1ccco1, computed (gas phase, 298.15 K, ±0.5 kcal/mol)

{"bond": "C-Cl", "radicals_formed": "chlorine atom ([Cl]) + [CH2][SiH2]c1ccco1", "enthalpy_of_homolysis_kcal_per_mol": 80.5}
{"bond": "C-Si", "radicals_formed": "[CH2]Cl + [SiH2]c1ccco1", "enthalpy_of_homolysis_kcal_per_mol": 83.3}
{"bond": "C-Si", "radicals_formed": "[SiH2]CCl + [c]1ccco1", "enthalpy_of_homolysis_kcal_per_mol": 109.3}
{"bond": "C-H", "radicals_formed": "Cl[CH][SiH2]c1ccco1 + hydrogen atom ([H])", "enthalpy_of_homolysis_kcal_per_mol": 94.6}
{"bond": "Si-H", "radicals_formed": "ClC[SiH]c1ccco1 + hydrogen atom ([H])", "enthalpy_of_homolysis_kcal_per_mol": 91.3}
{"bond": "C-H", "radicals_formed": "ClC[SiH2]c1[c]cco1 + hydrogen atom ([H])", "enthalpy_of_homolysis_kcal_per_mol": 119.5}
{"bond": "C-H", "radicals_formed": "ClC[SiH2]c1c[c]co1 + hydrogen atom ([H])", "enthalpy_of_homolysis_kcal_per_mol": 120.0}
{"bond": "C-H", "radicals_formed": "ClC[SiH2]c1cc[c]o1 + hydrogen atom ([H])", "enthalpy_of_homolysis_kcal_per_mol": 119.4}